Heats of reaction, calculated (isolated molecules, 298.15 K, machine-learned potential, ±2 kJ/mol):

reaction: ΔH (kJ/mol)
N#CCOCC(N)=O + C = C#N + CCOCC(N)=O: 13.1
N#CCOCC(N)=O + C = CC(N)=O + COCC#N: 16.7
N#CCOCC(N)=O + O = N + N#CCOCC(=O)O: 10.4
N#CCOCC(N)=O + O = NC(=O)COCC(N)=O: -90.3
N#CCOCC(N)=O + ClCl = N#CC(Cl)OCC(N)=O + Cl: -110.8
N#CCOCC(N)=O + ClCl = N#CCOC(Cl)C(N)=O + Cl: -120.5
C=CC(N)SC#N + O = CC(O)C(N)SC#N: -59.4
C=CC(N)SC#N + Cl = N#CSC(N)CCCl: -67.5
C=CC(N)SC#N + BrBr = N#CSC(N)C(Br)CBr: -116.2
C=CC(N)SC#N + C = C=C + CC(N)SC#N: 15.1
C=CC(N)SC#N + O = N#CSC(N)CCO: -44.2
C=CC(N)SC#N + C=CC=C = N#CSC(N)C1CC=CCC1: -169.2
C=CC(N)SC#N + [H][H] = CCC(N)SC#N: -132.4
C=CC(N)SC#N + Cl = CC(Cl)C(N)SC#N: -68.4
C=CC(S)OC=CO + C=CC=C = OC=COC(S)C1CC=CCC1: -172.2
C=CC(S)OC=CO + C = C=CC + OC=COCS: 25.3
C=CC(S)OC=CO + Br = C=CC(S)OC(Br)CO: -59.3
C=CC(S)OC=CO + BrBr = C=CC(S)OC(Br)C(O)Br: -120.0
C=CC(S)OC=CO + Cl = C=CC(S)OCC(O)Cl: -56.4
C=CC(S)OC=CO + C = C=C + CC(S)OC=CO: 18.7
C=CC(S)OC=CO + [H][H] = C=CC(S)OCCO: -103.3
C=CC(S)OC=CO + O = CC(O)C(S)OC=CO: -60.0